Reaction enthalpies from bond strengths, calculated (isolated molecules, 298.15 K, bond dissociation enthalpies in kJ/mol, ±2 kJ/mol)

COc1cc(SC)no1 + ClCl -> Cl + COc1cc(SCCl)no1
Broken: H-C in COc1cc(SC)no1 401, Cl-Cl in ClCl 242
Formed: H-Cl in Cl 431, C-Cl in COc1cc(SCCl)no1 316
ΔH = 643 - 747 = -104 kJ/mol

CSc1cc(Br)on1 + Br -> Brc1cc(Br)on1 + CS
Broken: C-S in CSc1cc(Br)on1 384, Br-H in Br 365
Formed: C-Br in Brc1cc(Br)on1 346, S-H in CS 360
ΔH = 749 - 706 = 43 kJ/mol